Distorted molecules, calculated positions (Å), relaxed positions (Å), forces (eV/Å, ±0.009) and work on the way back, half of force times distance (eV). Atoms in the order of the SMILES, hydrogens last

## COC(=O)c1cccc(C)c1

atom x y z x0 y0 z0 Fx Fy Fz work
C1 3.210 2.350 -0.674 3.223 2.324 -0.600 0.194 0.825 7.884 0.282
O2 1.860 1.991 -0.240 1.888 1.944 -0.254 1.166 -2.160 -1.675 0.079
C3 1.645 0.635 -0.473 1.632 0.634 -0.401 -1.181 0.356 1.792 0.072
O4 2.473 -0.187 -0.837 2.454 -0.157 -0.795 -1.323 1.837 0.281 0.046
C5 0.143 0.290 0.011 0.238 0.281 -0.027 8.156 1.083 -3.168 0.443
C6 -0.684 1.224 0.421 -0.670 1.240 0.422 -0.635 3.478 1.051 0.024
C7 -1.925 0.843 0.729 -1.962 0.847 0.749 -3.047 1.932 1.836 0.079
C8 -2.323 -0.462 0.650 -2.340 -0.485 0.631 -2.896 -0.668 0.463 0.028
C9 -1.439 -1.360 0.201 -1.439 -1.453 0.186 2.026 -4.400 -1.830 0.218
C10 -1.877 -2.908 0.081 -1.846 -2.897 0.090 1.326 1.871 1.775 0.039
C11 -0.068 -0.970 -0.215 -0.148 -1.052 -0.144 -5.699 -4.639 1.721 0.479
H12 3.223 3.421 -0.396 3.275 3.392 -0.424 0.401 -0.589 -0.831 0.031
H13 3.972 1.795 0.098 3.940 1.795 0.021 -1.668 1.292 -2.021 0.104
H14 3.430 2.076 -1.595 3.421 2.095 -1.644 0.718 -0.974 -4.272 0.092
H15 -0.323 2.238 0.557 -0.366 2.271 0.508 -0.245 -0.159 -0.118 0.006
H16 -2.642 1.565 1.165 -2.677 1.582 1.093 0.511 -0.306 -0.487 0.006
H17 -3.398 -0.794 0.912 -3.351 -0.779 0.883 1.953 0.689 -0.362 0.056
H18 -1.656 -3.441 1.043 -1.655 -3.415 1.030 -0.356 0.562 -0.750 0.012
H19 -2.899 -3.040 -0.187 -2.908 -2.990 -0.131 -0.857 0.183 0.043 0.010
H20 -1.305 -3.396 -0.660 -1.286 -3.409 -0.690 0.779 -0.408 -0.880 0.023
H21 0.586 -1.772 -0.468 0.578 -1.769 -0.501 0.679 0.195 -0.455 0.005

Sum of the work: 2.134 eV. Energy above the relaxed shape: 2.177 eV

## C/C(=C/O)OC(F)(F)F

atom x y z x0 y0 z0 Fx Fy Fz work
C1 1.498 0.191 -0.648 1.498 0.191 -0.648 -0.050 0.068 0.065 0.000
C2 0.125 -0.334 -0.424 0.125 -0.334 -0.424 -0.208 1.134 0.785 0.000
C3 -0.285 -1.585 -0.629 -0.285 -1.585 -0.629 -0.660 0.499 0.176 0.000
O4 -1.550 -2.030 -0.448 -1.550 -2.030 -0.448 0.064 -0.023 0.044 0.000
O5 -0.875 0.655 0.075 -0.895 0.570 -0.062 -0.556 -7.286 -10.074 1.005
C6 -0.724 1.274 1.074 -0.724 1.274 1.074 1.062 3.879 6.487 0.000
F7 -1.888 1.808 1.400 -1.888 1.808 1.400 -0.683 0.788 0.848 0.000
F8 0.158 2.264 0.931 0.158 2.264 0.931 0.694 1.009 0.500 0.000
F9 -0.304 0.516 2.084 -0.304 0.516 2.084 0.400 -0.132 1.248 0.000
H10 2.119 -0.607 -1.049 2.119 -0.607 -1.049 -0.043 -0.007 -0.020 0.000
H11 1.486 1.016 -1.358 1.486 1.016 -1.358 0.012 0.007 -0.011 0.000
H12 1.955 0.547 0.275 1.955 0.547 0.275 -0.036 -0.013 -0.013 0.000
H13 0.393 -2.345 -0.981 0.393 -2.345 -0.981 0.040 0.102 -0.067 0.000
H14 -2.088 -1.284 -0.164 -2.088 -1.284 -0.164 -0.036 -0.026 0.034 0.000

Sum of the work: 1.005 eV. Energy above the relaxed shape: 0.864 eV

## C=C[C@H](O/C=C/c1ccc(Cl)cc1)C(C)C

atom x y z x0 y0 z0 Fx Fy Fz work
C1 0.400 -1.618 2.460 0.423 -1.715 2.399 -1.627 -7.590 -1.694 0.401
C2 0.410 -0.375 2.364 0.356 -0.386 2.376 -3.684 5.143 -1.164 0.064
C3 -0.780 0.489 1.692 -0.689 0.396 1.638 5.100 -6.244 -3.811 0.625
O4 -0.108 1.406 0.903 -0.061 1.417 0.856 1.406 1.494 -2.455 0.099
C5 0.526 1.032 -0.293 0.506 1.066 -0.320 -0.117 2.106 -0.306 0.041
C6 0.640 -0.165 -0.886 0.618 -0.157 -0.857 -0.655 -0.669 1.605 0.028
C7 1.287 -0.447 -2.170 1.222 -0.392 -2.173 -1.550 2.012 -0.083 0.106
C8 1.768 -1.705 -2.440 1.794 -1.639 -2.449 1.154 1.151 -0.877 0.057
C9 2.459 -1.870 -3.643 2.384 -1.913 -3.676 -0.704 -1.391 -0.224 0.060
C10 2.425 -0.906 -4.627 2.405 -0.925 -4.650 1.002 -1.405 0.125 0.002
Cl11 3.130 -1.326 -6.169 3.128 -1.254 -6.190 -0.194 0.443 0.267 0.013
C12 1.859 0.308 -4.359 1.836 0.319 -4.412 0.094 2.260 -3.890 0.114
C13 1.262 0.576 -3.199 1.242 0.574 -3.184 -0.601 -0.848 3.280 0.031
C14 -1.643 1.136 2.545 -1.660 1.116 2.573 -3.709 1.448 4.121 0.075
C15 -2.443 0.143 3.488 -2.384 0.121 3.472 1.655 -0.527 0.440 0.051
C16 -2.626 1.949 1.774 -2.665 1.936 1.773 -2.848 -0.836 2.266 0.060
H17 -0.371 -2.277 1.807 -0.284 -2.322 1.848 1.538 1.548 1.814 0.069
H18 1.126 -2.220 2.992 1.178 -2.232 2.972 0.115 0.155 -0.061 0.003
H19 1.114 0.203 2.825 1.073 0.211 2.929 1.766 1.567 1.201 0.033
H20 -1.254 -0.250 0.950 -1.260 -0.264 0.975 -0.119 0.761 1.209 0.010
H21 0.913 1.961 -0.840 0.892 1.943 -0.821 -0.575 -1.322 1.218 0.030
H22 0.253 -1.000 -0.279 0.308 -1.031 -0.305 0.384 0.121 -0.623 0.017
H23 1.753 -2.458 -1.695 1.783 -2.405 -1.685 -0.046 -0.633 0.469 -0.015
H24 2.842 -2.854 -3.884 2.824 -2.878 -3.876 0.222 0.114 -0.009 -0.003
H25 1.804 1.072 -5.191 1.842 1.069 -5.189 0.179 -0.966 1.025 0.006
H26 0.746 1.523 -3.008 0.767 1.532 -3.024 0.316 -0.465 -0.123 0.002
H27 -1.060 1.804 3.190 -1.065 1.792 3.193 -0.055 -0.011 0.047 0.000
H28 -3.148 0.673 4.183 -3.092 0.644 4.113 0.704 -0.422 -0.872 0.056
H29 -1.632 -0.391 4.118 -1.696 -0.437 4.103 -1.605 0.616 -0.839 0.043
H30 -2.984 -0.630 2.877 -2.947 -0.595 2.871 0.427 0.778 0.611 0.020
H31 -3.286 1.331 1.175 -3.267 1.281 1.140 0.078 -0.167 -0.295 0.010
H32 -3.297 2.501 2.461 -3.341 2.464 2.444 0.182 -0.514 -0.018 0.006
H33 -2.234 2.700 1.239 -2.170 2.666 1.137 1.764 2.295 -2.351 0.137

Sum of the work: 2.251 eV. Energy above the relaxed shape: 2.221 eV

## CC[C@H](COC)OC(C)=O

atom x y z x0 y0 z0 Fx Fy Fz work
C1 2.128 -1.790 -0.511 2.023 -1.823 -0.618 -2.589 -3.607 -4.667 0.445
C2 1.264 -1.369 0.492 1.181 -1.189 0.479 -3.418 5.236 5.390 0.578
C3 0.344 0.092 -0.141 0.377 -0.006 -0.011 4.912 -2.784 4.191 0.490
C4 -0.383 0.708 0.957 -0.418 0.673 1.085 2.270 -3.806 5.934 0.407
O5 0.655 1.252 2.095 0.491 1.186 2.030 -4.549 0.024 -1.314 0.415
C6 -0.289 2.013 3.212 -0.175 1.890 3.054 -1.674 -3.663 -5.343 0.552
O7 -0.341 -0.505 -1.046 -0.563 -0.506 -0.986 -5.762 -2.392 -3.773 0.528
C8 -0.993 0.377 -1.928 -0.964 0.358 -1.939 1.499 -6.599 0.192 0.083
C9 -1.830 -0.363 -2.848 -1.898 -0.312 -2.901 -4.151 5.460 -1.311 0.315
O10 -0.538 1.408 -2.009 -0.607 1.507 -1.999 1.185 7.586 -0.751 0.331
H11 1.295 -2.250 -1.281 1.396 -2.200 -1.424 2.180 1.345 0.549 0.104
H12 2.725 -1.041 -0.955 2.717 -1.097 -1.042 0.596 0.632 -0.470 0.000
H13 2.617 -2.707 -0.356 2.607 -2.655 -0.227 1.303 -0.856 0.730 0.018
H14 1.796 -0.761 1.266 1.815 -0.833 1.290 -0.221 -0.899 -0.013 0.030
H15 0.504 -2.063 1.087 0.494 -1.924 0.904 1.592 1.238 -1.837 0.246
H16 1.089 0.663 -0.603 1.020 0.729 -0.496 1.343 1.389 -0.048 -0.003
H17 -1.134 1.336 0.868 -1.019 1.479 0.653 -2.650 4.202 -1.476 0.307
H18 -1.093 -0.115 1.489 -1.093 -0.055 1.553 2.030 0.894 -0.784 0.002
H19 0.539 2.279 3.683 0.582 2.248 3.745 2.620 1.847 3.057 0.122
H20 -0.903 2.739 2.663 -0.729 2.741 2.650 0.596 0.134 0.467 0.049
H21 -0.945 1.219 3.607 -0.873 1.238 3.588 0.615 0.517 0.310 0.024
H22 -2.312 0.396 -3.673 -2.242 0.411 -3.633 1.411 -1.860 2.003 0.075
H23 -1.441 -1.149 -3.298 -1.381 -1.129 -3.399 2.431 -3.343 -1.937 0.137
H24 -2.646 -0.723 -2.309 -2.742 -0.736 -2.363 -1.571 -0.694 0.902 0.056

Sum of the work: 5.312 eV. Energy above the relaxed shape: 5.976 eV